**Torsional energies (calculated, gas phase, the rest relaxed at each angle, atoms numbered as in the SMILES, hydrogens last, ±0.4 kJ/mol)**

**COc1ccc(-c2cnc[nH]2)cc1**

C1-O2-C3-C4 angle (degrees): energy (kJ/mol)
-150: 5.1
-120: 12.1
-90: 13.0
-60: 11.2
-30: 4.2
0: 0.0
30: 4.2
60: 11.2
90: 13.0
120: 12.1
150: 5.1
180: 0.2

**C[Si](C)(C)C1=CC(=O)OC1=O**

C1-Si2-C5-C6 angle (degrees): energy (kJ/mol)
-150: 3.5
-120: 0.0
-90: 3.4
-60: 7.5
-30: 3.6
0: 0.0
30: 3.6
60: 7.5
90: 3.4
120: 0.0
150: 3.5
180: 7.5

**CO[SiH2]C[SiH3]**

C1-O2-Si3-C4 angle (degrees): energy (kJ/mol)
-150: 2.4
-120: 5.8
-90: 3.2
-60: 1.5
-30: 5.1
0: 8.4
30: 5.1
60: 1.5
90: 3.2
120: 5.8
150: 2.4
180: 0.0

**C1=CC(Cc2ccccc2)C=CO1**

C2-C3-C4-C5 angle (degrees): energy (kJ/mol)
-150: 6.6
-120: 16.3
-90: 7.2
-60: 0.0
-30: 9.7
0: 19.4
30: 9.7
60: 0.0
90: 7.2
120: 16.3
150: 6.6
180: 0.0